## Computed geometry and vibrations (gas phase, Å, at the energy minimum)

### C[S@](=O)[C@@H]1C=CCC[C@H]1OC(F)(F)F, C8H11F3O2S

Harmonic vibrations (cm^-1): 29, 48, 54, 67, 116, 154, 184, 210, 221, 252, 288, 333, 357, 360, 426, 457, 480, 530, 575, 625, 630, 682, 692, 699, 764, 831, 856, 886, 901, 942, 950, 968, 994, 1016, 1024, 1080, 1086, 1108, 1127, 1167, 1190, 1205, 1217, 1269, 1275, 1319, 1330, 1348, 1361, 1384, 1398, 1430, 1439, 1458, 1474, 1479, 1492, 1695, 3040, 3046, 3051, 3071, 3083, 3103, 3111, 3154, 3160, 3164, 3185
Zero-point energy: 118.8 kcal/mol
Entropy at 298.15 K (vibrations below 60 cm^-1 counted as 60): 494.0 J/(mol K)
Rotational constants (GHz): 0.861, 0.453, 0.367

25
C[S@](=O)[C@@H]1C=CCC[C@H]1OC(F)(F)F
H 0.969 0.967 2.652
H 0.442 2.599 0.952
H 0.518 1.340 -1.160
C -0.505 -1.174 0.945
H -1.119 1.858 0.621
H -0.761 -2.225 0.936
C -0.038 0.918 2.232
C -0.224 -0.517 -0.369
F 2.538 -0.151 -1.852
H -3.122 -1.811 -2.226
C -0.430 -0.523 2.108
O 1.885 0.510 0.173
H -0.692 1.417 2.948
C 0.518 0.805 -0.212
F 3.975 0.291 -0.306
C -0.083 1.648 0.894
O -1.383 0.450 -2.566
H -2.451 -2.368 -0.673
H -1.416 -2.324 -2.146
S -1.784 -0.143 -1.268
H -0.620 -1.067 3.025
H 0.336 -1.167 -1.043
C -2.232 -1.849 -1.604
C 2.796 0.632 -0.797
F 2.884 1.882 -1.266

### C[S@](=O)[C@H]1C=CCC[C@H]1c1ccc([N+](=O)[O-])cc1, C13H15NO3S

Harmonic vibrations (cm^-1): 27, 41, 57, 61, 84, 111, 131, 174, 192, 234, 239, 249, 276, 288, 333, 370, 386, 417, 438, 450, 479, 526, 531, 578, 622, 639, 678, 703, 711, 741, 756, 769, 840, 850, 867, 876, 884, 920, 946, 959, 983, 989, 997, 999, 1004, 1035, 1048, 1081, 1104, 1112, 1128, 1135, 1170, 1203, 1208, 1216, 1245, 1273, 1304, 1325, 1329, 1338, 1342, 1356, 1381, 1386, 1409, 1428, 1450, 1454, 1478, 1481, 1503, 1535, 1583, 1648, 1654, 1696, 3007, 3013, 3020, 3045, 3055, 3071, 3119, 3151, 3158, 3162, 3174, 3183, 3208, 3234, 3234
Zero-point energy: 164.8 kcal/mol
Entropy at 298.15 K (vibrations below 60 cm^-1 counted as 60): 545.5 J/(mol K)
Rotational constants (GHz): 0.807, 0.206, 0.191

33
C[S@](=O)[C@H]1C=CCC[C@H]1c1ccc([N+](=O)[O-])cc1
O -2.145 0.999 1.120
H 3.730 1.221 -1.775
C 2.656 1.153 -1.706
C 1.864 2.102 -2.334
H -1.614 0.240 3.701
C 0.480 2.058 -2.283
H -1.324 -1.669 -1.706
C -0.787 -1.774 2.145
H 0.960 -0.599 1.765
S -0.745 0.982 1.612
C -1.826 -2.755 0.092
H -1.130 1.955 3.708
H 0.124 0.695 3.829
C -1.372 -1.493 -0.630
H -0.097 2.819 -2.784
O 1.796 3.994 -3.647
H -0.643 -1.804 3.217
C -1.574 -2.685 1.566
N 2.515 3.186 -3.078
C -0.846 0.951 3.405
H -1.208 1.001 -1.512
C -0.059 -0.718 1.380
H -2.095 -0.700 -0.446
H 0.674 -1.919 -0.194
H -2.042 -3.438 2.189
C 0.635 0.057 -0.930
H 2.629 -0.622 -0.517
O 3.737 3.217 -3.081
C 0.004 -1.055 -0.125
H -2.888 -2.928 -0.087
H -1.306 -3.632 -0.309
C -0.130 1.030 -1.576
C 2.028 0.133 -1.007